**Geometry and vibrations of CC(C)(C)CCc1nnc(S(=O)(=O)c2nnno2)o1, C9H13N5O4S, calculated (isolated molecules, Å, at the energy minimum)**

32
CC(C)(C)CCc1nnc(S(=O)(=O)c2nnno2)o1
H 0.3805 -1.2360 -3.2046
N 0.4786 -0.4357 5.1256
O 2.9082 2.7133 3.2315
H -3.0621 -1.6452 -1.7457
O 0.4716 1.8662 0.4361
H -0.0684 -1.1507 0.5151
C 1.0444 0.9585 3.5880
C -0.5583 -1.6773 -2.8692
H -0.4722 2.2304 -2.1170
N 0.6900 -0.1215 2.9725
H -1.3313 -1.4393 -3.6020
H 0.2247 -2.6334 -0.3914
C -0.9537 -1.1894 -1.4770
S 1.5829 2.4679 2.8034
C -0.0726 1.2466 -1.8631
C 1.6235 1.9393 1.1307
C -1.2386 0.3201 -1.4957
N 0.3420 -0.9685 4.0128
H -2.1179 -2.9661 -1.0515
N 2.2009 1.2903 -0.8100
O 0.5229 3.3985 2.9533
H -1.6309 0.6210 -0.5210
H 0.4776 0.8888 -2.7305
H -2.5496 -1.5742 -0.0562
C 0.9142 1.4441 -0.7779
H -2.0362 0.5023 -2.2192
N 2.6725 1.6139 0.4593
H -0.4231 -2.7593 -2.8630
C -2.2490 -1.8836 -1.0581
H 1.1203 -1.1777 -0.7944
C 0.1453 -1.5489 -0.4782
O 0.9639 0.9057 4.8972

Vibrational wavenumbers, cm⁻¹: 15, 21, 34, 41, 57, 86, 110, 132, 154, 190, 225, 237, 259, 276, 299, 310, 324, 327, 343, 354, 365, 388, 405, 430, 449, 536, 570, 590, 637, 668, 675, 696, 721, 736, 740, 878, 914, 946, 949, 953, 961, 962, 979, 997, 1024, 1029, 1048, 1053, 1063, 1090, 1165, 1190, 1224, 1239, 1264, 1297, 1322, 1332, 1355, 1380, 1402, 1404, 1408, 1436, 1449, 1456, 1476, 1485, 1491, 1494, 1497, 1518, 1520, 1526, 1529, 1536, 1597, 3024, 3026, 3029, 3034, 3056, 3077, 3099, 3102, 3103, 3105, 3109, 3115, 3130
Zero-point energy: 150.5 kcal/mol
Entropy at 298.15 K (vibrations below 60 cm^-1 counted as 60): 581.3 J/(mol K)
Rotational constants (GHz): 0.566, 0.233, 0.187